Calculated conformers (gas phase, atoms numbered as in the SMILES, hydrogens last, ±0.4 kJ/mol):

**CS(=O)(=O)[C@H]1CCSC[C@@H]1C(=O)O**

conformer: shape, relative energy (kJ/mol)
1: C1-S2-C5-C6 125°; C9-C10-C11-O12 -91°; C10-C11-O13-H25 -178°; S2 on C5 equatorial; C11 on C10 equatorial, 0.0
2: C1-S2-C5-C6 159°; C9-C10-C11-O12 -137°; C10-C11-O13-H25 179°; S2 on C5 axial; C11 on C10 axial, 2.7
3: C1-S2-C5-C6 -77°; C9-C10-C11-O12 121°; C10-C11-O13-H25 -176°; S2 on C5 equatorial; C11 on C10 equatorial, 3.7
4: C1-S2-C5-C6 -73°; C9-C10-C11-O12 -53°; C10-C11-O13-H25 178°; S2 on C5 equatorial; C11 on C10 equatorial, 5.1
5: C1-S2-C5-C6 149°; C9-C10-C11-O12 -37°; C10-C11-O13-H25 15°; S2 on C5 equatorial; C11 on C10 equatorial; hydrogen bond O13-H···O4 1.96 Å, 7.9

**CC(=O)OB(OC(N)=O)N(N)c1noc(Cl)n1**

1: C1-C2-O4-B5 -161°; C2-O4-B5-O6 -136°; O4-B5-O6-C7 -144°; B5-O6-C7-N8 -154°; O6-C7-N8-H21 15°, 0.0
2: C1-C2-O4-B5 149°; C2-O4-B5-O6 -26°; O4-B5-O6-C7 -26°; B5-O6-C7-N8 160°; O6-C7-N8-H21 -171°, 6.2
3: C1-C2-O4-B5 -167°; C2-O4-B5-O6 44°; O4-B5-O6-C7 -144°; B5-O6-C7-N8 -164°; O6-C7-N8-H21 -12°, 9.5
4: C1-C2-O4-B5 150°; C2-O4-B5-O6 -30°; O4-B5-O6-C7 -24°; B5-O6-C7-N8 165°; O6-C7-N8-H21 -5°, 10.8

**NC1CCN(Cl)CC1**

1: H9-N1-C2-C3 60°; N1 on C2 equatorial; Cl6 on N5 equatorial, 0.0
2: H9-N1-C2-C3 -62°; N1 on C2 equatorial; Cl6 on N5 equatorial, 0.3
3: H9-N1-C2-C3 -61°; N1 on C2 axial; Cl6 on N5 equatorial, 1.3
4: H9-N1-C2-C3 58°; N1 on C2 axial; Cl6 on N5 equatorial, 5.3
5: H9-N1-C2-C3 179°; N1 on C2 equatorial; Cl6 on N5 axial, 6.1

**CS[C@H]1CO[C@@H](N(C)c2ccc(NN)cn2)C1**

1: C1-S2-C3-C4 68°; O5-C6-N7-C8 52°; C6-N7-C9-C10 -173°; C11-C12-N13-N14 -158°; C12-N13-N14-H31 -85°, 0.0
2: C1-S2-C3-C4 69°; O5-C6-N7-C8 72°; C6-N7-C9-C10 7°; C11-C12-N13-N14 156°; C12-N13-N14-H31 -33°, 1.2
3: C1-S2-C3-C4 69°; O5-C6-N7-C8 51°; C6-N7-C9-C10 -172°; C11-C12-N13-N14 -38°; C12-N13-N14-H31 -88°, 2.9
4: C1-S2-C3-C4 66°; O5-C6-N7-C8 53°; C6-N7-C9-C10 -175°; C11-C12-N13-N14 39°; C12-N13-N14-H31 -153°, 3.2
5: C1-S2-C3-C4 177°; O5-C6-N7-C8 -50°; C6-N7-C9-C10 -171°; C11-C12-N13-N14 -34°; C12-N13-N14-H31 -31°, 5.0

**CC(=O)ON1CCC(C(C)C)CC1**

1: C1-C2-O4-N5 -179°; C2-O4-N5-C6 -123°; C7-C8-C9-C10 180°; O4 on N5 equatorial; C9 on C8 equatorial, 0.0
2: C1-C2-O4-N5 180°; C2-O4-N5-C6 -122°; C7-C8-C9-C10 -66°; O4 on N5 equatorial; C9 on C8 equatorial, 1.2
3: C1-C2-O4-N5 0°; C2-O4-N5-C6 -122°; C7-C8-C9-C10 180°; O4 on N5 equatorial; C9 on C8 equatorial, 1.9
4: C1-C2-O4-N5 0°; C2-O4-N5-C6 -122°; C7-C8-C9-C10 66°; O4 on N5 equatorial; C9 on C8 equatorial, 3.4
5: C1-C2-O4-N5 179°; C2-O4-N5-C6 -124°; C7-C8-C9-C10 58°; O4 on N5 equatorial; C9 on C8 axial, 7.5

**CSc1c(Cl)c(/C=N/c2ccc(C#N)cc2)cc(N)c1CO**

1: C1-S2-C3-C4 -77°; C4-C6-C7-N8 -178°; C7-N8-C9-C10 -44°; C17-C18-N19-H32 -147°; C18-C20-C21-O22 -64°; hydrogen bond N19-H···O22 2.15 Å, 0.0
2: C1-S2-C3-C4 -77°; C4-C6-C7-N8 -177°; C7-N8-C9-C10 -139°; C17-C18-N19-H32 -147°; C18-C20-C21-O22 -64°; hydrogen bond N19-H···O22 2.14 Å, 0.3
3: C1-S2-C3-C4 -77°; C4-C6-C7-N8 179°; C7-N8-C9-C10 -139°; C17-C18-N19-H32 14°; C18-C20-C21-O22 63°; hydrogen bond N19-H···O22 2.11 Å, 4.8